# Calculated conformers of CN(c1ccccc1C(F)F)[C@@]12CCCCC[C@H]1CNCN2 (isolated molecules, atoms numbered as in the SMILES, hydrogens last, machine-learned potential, ±0.4 kJ/mol)

conformer  shape                                                                                                                   energy above the lowest (kJ/mol)
1          C1-N2-C3-C4 109°; C7-C8-C9-F10 41°; C1-N2-C12-C13 -69°; N2 on C12 axial; C13 on C12 equatorial; C17 on C18 equatorial   0.00
2          C1-N2-C3-C4 -96°; C7-C8-C9-F10 74°; C1-N2-C12-C13 178°                                                                  2.06
3          C1-N2-C3-C4 -89°; C7-C8-C9-F10 36°; C1-N2-C12-C13 -165°; N2 on C12 axial; C13 on C12 equatorial; C17 on C18 equatorial  5.24
4          C1-N2-C3-C4 72°; C7-C8-C9-F10 -60°; C1-N2-C12-C13 55°                                                                   7.54
5          C1-N2-C3-C4 -101°; C7-C8-C9-F10 87°; C1-N2-C12-C13 -174°                                                                9.74